**Computed reaction enthalpies from bond strengths (isolated molecules, 298.15 K, bond dissociation enthalpies in kcal/mol, ±0.6 kcal/mol)**

COC(C)=NCCc1ccccc1 + N → COC(C)=NCCN + c1ccccc1; broken C-C in COC(C)=NCCc1ccccc1 105.3, N-H in N 107.2; formed C-N in COC(C)=NCCN 87.6, C-H in c1ccccc1 112.6; ΔH 212.5 - 200.2 = 12.3 kcal/mol